# Torsional energies, computed (isolated molecules, the rest relaxed at each angle, atoms numbered as in the SMILES, hydrogens last, machine-learned potential, ±0.4 kJ/mol)

## O=C1OCC[C@@H]1C(F)F

C5-C6-C7-F8 angle (degrees): relative energy (kJ/mol)
0: 24.5
15: 21.3
30: 13.7
45: 5.2
60: 0.0
75: 0.2
90: 5.0
105: 12.0
120: 17.8
135: 19.5
150: 17.2
165: 13.5
180: 11.7
195: 13.6
210: 18.5
225: 23.8
240: 26.4
255: 24.6
270: 19.2
285: 13.5
300: 10.8
315: 12.5
330: 17.5
345: 22.7

## Clc1ccc(-c2cccc(-c3cccs3)c2)cc1

C9-C10-C11-C12 angle (degrees): relative energy (kJ/mol)
0: 1.3
15: 0.5
30: 0.0
45: 1.5
60: 5.0
75: 8.7
90: 10.4
105: 8.7
120: 4.9
135: 1.7
150: 0.3
165: 0.8
180: 1.6
195: 0.8
210: 0.3
225: 1.7
240: 4.9
255: 8.7
270: 10.4
285: 8.7
300: 5.0
315: 1.5
330: 0.0
345: 0.5

## C#C/C=N/CBr

C3-N4-C5-Br6 angle (degrees): relative energy (kJ/mol)
0: 0.0
15: 1.5
30: 5.9
45: 11.8
60: 16.7
75: 17.8
90: 16.2
105: 14.8
120: 15.1
135: 17.3
150: 21.1
165: 24.9
180: 26.7
195: 24.9
210: 21.1
225: 17.3
240: 15.1
255: 14.8
270: 16.2
285: 17.8
300: 16.7
315: 11.8
330: 5.9
345: 1.5

## CSCCCl

C1-S2-C3-C4 angle (degrees): relative energy (kJ/mol)
0: 20.7
15: 18.0
30: 12.1
45: 6.1
60: 1.7
75: 0.0
90: 1.2
105: 4.3
120: 6.8
135: 7.3
150: 6.2
165: 4.9
180: 4.3
195: 4.9
210: 6.2
225: 7.3
240: 6.8
255: 4.3
270: 1.2
285: 0.0
300: 1.7
315: 6.1
330: 12.1
345: 18.0